**Conformers of CN1CCCN(/C=C\C(C)(C)CN)C1, computed (isolated molecules, atoms numbered as in the SMILES, hydrogens last, ±0.004 eV)**

conformer: shape | relative energy (eV)
- 1: C5-N6-C7-C8 -151°; C7-C8-C9-C10 137°; C8-C9-C12-N13 58°; C9-C12-N13-H34 55° | 0.000
- 2: C5-N6-C7-C8 -127°; C7-C8-C9-C10 61°; C8-C9-C12-N13 -55°; C9-C12-N13-H34 51° | 0.023
- 3: C5-N6-C7-C8 -98°; C7-C8-C9-C10 -127°; C8-C9-C12-N13 -63°; C9-C12-N13-H34 55° | 0.077
- 4: C5-N6-C7-C8 158°; C7-C8-C9-C10 -142°; C8-C9-C12-N13 177°; C9-C12-N13-H34 -61° | 0.183
- 5: C5-N6-C7-C8 161°; C7-C8-C9-C10 96°; C8-C9-C12-N13 -178°; C9-C12-N13-H34 -78° | 0.224